Computed binding of pairs of molecules (gas phase, best geometry found, against the relaxed molecules far apart, from a machine-learned potential, ±0.1 kcal/mol)

pair	interaction energy (kcal/mol)
methanethiol, CS with methylphosphine, CP	-2.7
CCCCCF with hydrogen bromide, Br	-4.4
N[C@@H](O)CO with dimethyl ether, COC	-6.8
CNC(=O)CF with dimethyl ether, COC	-6.8
O=C(O)OCS with aniline, Nc1ccccc1	-6.9
CC(=O)[C@@H](C)Br with ethylene oxide, C1CO1	-7.0
C[Si](C)(C)C=N with chloroform, ClC(Cl)Cl	-7.4
C[S@@](=O)/C=N/O with c1cnc[nH]1	-12.5

13
CS and CP, interaction energy -2.7 kcal/mol
C 1.5722 2.0252 0.3151
S 0.3103 1.9929 -0.9815
H 1.3626 2.8040 1.0413
H 2.5142 2.2470 -0.1792
H 1.6447 1.0610 0.8089
H -0.7223 1.7194 -0.1773
C -1.3900 -1.6302 -0.7067
P -0.5414 -1.1798 0.8695
H -1.1085 -0.9011 -1.4639
H -1.1401 -2.6270 -1.0581
H -2.4659 -1.5643 -0.5558
H -0.8008 -2.3717 1.5818
H 0.7650 -1.5753 0.5059

19
CCCCCF and Br, interaction energy -4.4 kcal/mol
C -2.2660 0.3544 -1.3850
C -1.5196 -0.1422 -0.1562
C -0.0251 -0.2820 -0.4038
C 0.7227 -0.7854 0.8223
C 2.2148 -0.8488 0.6285
F 2.7262 0.4443 0.4380
H -3.3343 0.4446 -1.1941
H -1.8967 1.3336 -1.6899
H -2.1323 -0.3274 -2.2252
H -1.9262 -1.1060 0.1613
H -1.6766 0.5509 0.6735
H 0.3780 0.6864 -0.7075
H 0.1457 -0.9676 -1.2394
H 0.3799 -1.7912 1.0808
H 0.5054 -0.1485 1.6829
H 2.7247 -1.2593 1.4980
H 2.4852 -1.4209 -0.2584
Br 0.7851 3.1400 1.3218
H 1.7090 2.1252 0.9525

21
N[C@@H](O)CO and COC, interaction energy -6.8 kcal/mol
N -1.4630 2.9899 -0.3567
C -1.7410 1.6746 -0.8462
O -1.3896 1.5521 -2.2173
C -0.9668 0.6554 -0.0374
O -1.1625 -0.6042 -0.6515
H -0.5111 3.2401 -0.5948
H -2.0665 3.6622 -0.8090
H -2.8118 1.4863 -0.7277
H -1.3364 0.6047 -2.3882
H -1.3270 0.6641 0.9938
H 0.0930 0.9367 -0.0450
H -0.5054 -1.2125 -0.2862
C 1.1344 -1.6149 1.9081
O 0.9568 -1.9809 0.5549
C 2.1648 -1.8873 -0.1724
H 0.1695 -1.7036 2.3979
H 1.8518 -2.2787 2.3963
H 1.4906 -0.5842 1.9899
H 1.9489 -2.1726 -1.1972
H 2.9177 -2.5618 0.2423
H 2.5536 -0.8655 -0.1537